## Bond dissociation enthalpy by substituent (calculated, gas phase, 298.15 K, from a machine-learned potential, ±0.03 eV)

substituent,molecule,product,bond dissociation enthalpy (eV)
cyclopropyl,C=Cc1cccc(NC(=O)CC2CC2)c1,C=Cc1cccc(NC(=O)[CH]C2CC2)c1 + [H],3.959
carbamoyl,C=Cc1cccc(NC(=O)CC(N)=O)c1,C=Cc1cccc(NC(=O)[CH]C(N)=O)c1 + [H],4.003
formyl,C=Cc1cccc(NC(=O)CC=O)c1,C=Cc1cccc(NC(=O)[CH]C=O)c1 + [H],3.877
isopropyl,C=Cc1cccc(NC(=O)CC(C)C)c1,C=Cc1cccc(NC(=O)[CH]C(C)C)c1 + [H],4.090
mercapto,C=Cc1cccc(NC(=O)CS)c1,C=Cc1cccc(NC(=O)[CH]S)c1 + [H],3.937
cyano,C=Cc1cccc(NC(=O)CC#N)c1,C=Cc1cccc(NC(=O)[CH]C#N)c1 + [H],3.951
acetamido,C=Cc1cccc(NC(=O)CNC(C)=O)c1,C=Cc1cccc(NC(=O)[CH]NC(C)=O)c1 + [H],3.710
dimethylamino,C=Cc1cccc(NC(=O)CN(C)C)c1,C=Cc1cccc(NC(=O)[CH]N(C)C)c1 + [H],3.896
hydroxy,C=Cc1cccc(NC(=O)CO)c1,C=Cc1cccc(NC(=O)[CH]O)c1 + [H],3.649
methyl,C=Cc1cccc(NC(=O)CC)c1,C=Cc1cccc(NC(=O)[CH]C)c1 + [H],4.027
phenyl,C=Cc1cccc(NC(=O)Cc2ccccc2)c1,C=Cc1cccc(NC(=O)[CH]c2ccccc2)c1 + [H],3.857
chloro,C=Cc1cccc(NC(=O)CCl)c1,C=Cc1cccc(NC(=O)[CH]Cl)c1 + [H],4.030
ethynyl,C#CCC(=O)Nc1cccc(C=C)c1,C#C[CH]C(=O)Nc1cccc(C=C)c1 + [H],3.745
methoxycarbonyl,C=Cc1cccc(NC(=O)CC(=O)OC)c1,C=Cc1cccc(NC(=O)[CH]C(=O)OC)c1 + [H],3.994
hydroxymethyl,C=Cc1cccc(NC(=O)CCO)c1,C=Cc1cccc(NC(=O)[CH]CO)c1 + [H],4.147
trifluoromethyl,C=Cc1cccc(NC(=O)CC(F)(F)F)c1,C=Cc1cccc(NC(=O)[CH]C(F)(F)F)c1 + [H],4.323
ethyl,C=Cc1cccc(NC(=O)CCC)c1,C=Cc1cccc(NC(=O)[CH]CC)c1 + [H],4.077
acetoxy,C=Cc1cccc(NC(=O)COC(C)=O)c1,C=Cc1cccc(NC(=O)[CH]OC(C)=O)c1 + [H],4.008
bromo,C=Cc1cccc(NC(=O)CBr)c1,C=Cc1cccc(NC(=O)[CH]Br)c1 + [H],4.074
tert-butyl,C=Cc1cccc(NC(=O)CC(C)(C)C)c1,C=Cc1cccc(NC(=O)[CH]C(C)(C)C)c1 + [H],4.098
methylsulfonyl,C=Cc1cccc(NC(=O)CS(C)(=O)=O)c1,C=Cc1cccc(NC(=O)[CH]S(C)(=O)=O)c1 + [H],4.309
acetyl,C=Cc1cccc(NC(=O)CC(C)=O)c1,C=Cc1cccc(NC(=O)[CH]C(C)=O)c1 + [H],3.929
aminomethyl,C=Cc1cccc(NC(=O)CCN)c1,C=Cc1cccc(NC(=O)[CH]CN)c1 + [H],4.200
nitro,C=Cc1cccc(NC(=O)C[N+](=O)[O-])c1,C=Cc1cccc(NC(=O)[CH][N+](=O)[O-])c1 + [H],4.130
H,C=Cc1cccc(NC(C)=O)c1,[CH2]C(=O)Nc1cccc(C=C)c1 + [H],4.256
amino,C=Cc1cccc(NC(=O)CN)c1,C=Cc1cccc(NC(=O)[CH]N)c1 + [H],3.611
methylthio,C=Cc1cccc(NC(=O)CSC)c1,C=Cc1cccc(NC(=O)[CH]SC)c1 + [H],3.879
fluoro,C=Cc1cccc(NC(=O)CF)c1,C=Cc1cccc(NC(=O)[CH]F)c1 + [H],4.129
vinyl,C=CCC(=O)Nc1cccc(C=C)c1,C=C[CH]C(=O)Nc1cccc(C=C)c1 + [H],3.752
methoxy,C=Cc1cccc(NC(=O)COC)c1,C=Cc1cccc(NC(=O)[CH]OC)c1 + [H],3.856
carboxy,C=Cc1cccc(NC(=O)CC(=O)O)c1,C=Cc1cccc(NC(=O)[CH]C(=O)O)c1 + [H],3.998

substituent,molecule,product,bond dissociation enthalpy (eV)
phenoxy,C1=C(Oc2ccccc2)CC1c1ccccc1,[CH]1C(Oc2ccccc2)=CC1c1ccccc1 + [H],3.995
acetyl,CC(=O)C1=CC(c2ccccc2)C1,CC(=O)C1=CC(c2ccccc2)[CH]1 + [H],4.036
methoxycarbonyl,COC(=O)C1=CC(c2ccccc2)C1,COC(=O)C1=CC(c2ccccc2)[CH]1 + [H],4.015
4-methylphenyl,Cc1ccc(C2=CC(c3ccccc3)C2)cc1,Cc1ccc(C2=CC(c3ccccc3)[CH]2)cc1 + [H],3.985
isopropenyl,C=C(C)C1=CC(c2ccccc2)C1,C=C(C)C1=CC(c2ccccc2)[CH]1 + [H],4.044
H,C1=CC(c2ccccc2)C1,[CH]1C=CC1c1ccccc1 + [H],3.940
dimethylamino,CN(C)C1=CC(c2ccccc2)C1,CN(C)C1=CC(c2ccccc2)[CH]1 + [H],3.988
hydroxymethyl,OCC1=CC(c2ccccc2)C1,OCC1=CC(c2ccccc2)[CH]1 + [H],3.987
dihydroxyboryl,OB(O)C1=CC(c2ccccc2)C1,OB(O)C1=CC(c2ccccc2)[CH]1 + [H],3.976
propynyl,CC#CC1=CC(c2ccccc2)C1,CC#CC1=CC(c2ccccc2)[CH]1 + [H],4.000

substituent,molecule,product,bond dissociation enthalpy (eV)
aminomethyl,COC(=O)COC(=O)NCCN,COC(=O)[CH]OC(=O)NCCN + [H],4.000
cyclopropyl,COC(=O)COC(=O)NCC1CC1,COC(=O)[CH]OC(=O)NCC1CC1 + [H],3.997
trifluoromethyl,COC(=O)COC(=O)NCC(F)(F)F,COC(=O)[CH]OC(=O)NCC(F)(F)F + [H],4.039
nitro,COC(=O)COC(=O)NC[N+](=O)[O-],COC(=O)[CH]OC(=O)NC[N+](=O)[O-] + [H],4.066
chloro,COC(=O)COC(=O)NCCl,COC(=O)[CH]OC(=O)NCCl + [H],4.094
formyl,COC(=O)COC(=O)NCC=O,COC(=O)[CH]OC(=O)NCC=O + [H],3.983
methylthio,COC(=O)COC(=O)NCSC,COC(=O)[CH]OC(=O)NCSC + [H],4.071
methylsulfonyl,COC(=O)COC(=O)NCS(C)(=O)=O,COC(=O)[CH]OC(=O)NCS(C)(=O)=O + [H],4.139
ethyl,CCCNC(=O)OCC(=O)OC,CCCNC(=O)O[CH]C(=O)OC + [H],4.012
carboxy,COC(=O)COC(=O)NCC(=O)O,COC(=O)[CH]OC(=O)NCC(=O)O + [H],4.112
hydroxymethyl,COC(=O)COC(=O)NCCO,COC(=O)[CH]OC(=O)NCCO + [H],4.077
cyano,COC(=O)COC(=O)NCC#N,COC(=O)[CH]OC(=O)NCC#N + [H],4.052
isopropyl,COC(=O)COC(=O)NCC(C)C,COC(=O)[CH]OC(=O)NCC(C)C + [H],3.967
H,CNC(=O)OCC(=O)OC,CNC(=O)O[CH]C(=O)OC + [H],3.990
methyl,CCNC(=O)OCC(=O)OC,CCNC(=O)O[CH]C(=O)OC + [H],3.995
hydroxy,COC(=O)COC(=O)NCO,COC(=O)[CH]OC(=O)NCO + [H],4.018
tert-butyl,COC(=O)COC(=O)NCC(C)(C)C,COC(=O)[CH]OC(=O)NCC(C)(C)C + [H],3.982
mercapto,COC(=O)COC(=O)NCS,COC(=O)[CH]OC(=O)NCS + [H],4.101
vinyl,C=CCNC(=O)OCC(=O)OC,C=CCNC(=O)O[CH]C(=O)OC + [H],4.005
dimethylamino,COC(=O)COC(=O)NCN(C)C,COC(=O)[CH]OC(=O)NCN(C)C + [H],4.019
benzyl,COC(=O)COC(=O)NCCc1ccccc1,COC(=O)[CH]OC(=O)NCCc1ccccc1 + [H],4.010
methoxy,COCNC(=O)OCC(=O)OC,COCNC(=O)O[CH]C(=O)OC + [H],4.019
phenyl,COC(=O)COC(=O)NCc1ccccc1,COC(=O)[CH]OC(=O)NCc1ccccc1 + [H],4.037
carbamoyl,COC(=O)COC(=O)NCC(N)=O,COC(=O)[CH]OC(=O)NCC(N)=O + [H],4.020
acetoxy,COC(=O)COC(=O)NCOC(C)=O,COC(=O)[CH]OC(=O)NCOC(C)=O + [H],4.140
amino,COC(=O)COC(=O)NCN,COC(=O)[CH]OC(=O)NCN + [H],4.028
ethynyl,C#CCNC(=O)OCC(=O)OC,C#CCNC(=O)O[CH]C(=O)OC + [H],4.013
acetyl,COC(=O)COC(=O)NCC(C)=O,COC(=O)[CH]OC(=O)NCC(C)=O + [H],3.974
acetamido,COC(=O)COC(=O)NCNC(C)=O,COC(=O)[CH]OC(=O)NCNC(C)=O + [H],4.050
fluoro,COC(=O)COC(=O)NCF,COC(=O)[CH]OC(=O)NCF + [H],4.044
methoxycarbonyl,COC(=O)CNC(=O)OCC(=O)OC,COC(=O)[CH]OC(=O)NCC(=O)OC + [H],4.008
bromo,COC(=O)COC(=O)NCBr,COC(=O)[CH]OC(=O)NCBr + [H],4.092